# Computed tautomeric equilibria (gas phase, 298.15 K, machine-learned potential, ±0.4 kcal/mol)

| tautomer A | tautomer B | ΔH (A to B) (kcal/mol) | ΔG (A to B) (kcal/mol) |
| --- | --- | --- | --- |
| NC(=O)CC(O)CCl | NC(O)=CC(O)CCl | 21.3 | 21.6 |
| NC(=O)CC(O)CCl | N=C(O)CC(O)CCl | 14.3 | 14.3 |
| C#CCCC=NO | C#CCCCN=O | 15.4 | 15.3 |
| O=C=C(O)CCCO | O=CC(O)=CCCO | -17.9 | -18.3 |
| O=C=C(O)CCCO | O=CC(=O)CCCO | -18.1 | -18.6 |
| O=C(O)C(=O)CF | O=C(O)C(O)=CF | 2.4 | 2.8 |
| NCc1cnc[nH]1 | NCc1c[nH]cn1 | 0.4 | 0.2 |
| O=C(O)CC#CCCO | OCCC#CC=C(O)O | 17.4 | 17.8 |
| C1Cc2n[nH]nc2C1 | C1Cc2nn[nH]c2C1 | 4.8 | 4.7 |
| Sc1cc(C2CC2)on1 | S=c1cc(C2CC2)o[nH]1 | 8.8 | 9.1 |